Computed isomers of C14H23NO2S (isolated molecules, 298.15 K, machine-learned potential, ±0.3 kcal/mol)

| isomer | ΔH relative to the lowest isomer listed (kcal/mol) |
| --- | --- |
| C[C@@H](CC(=O)[C@@]12CC[C@@H]1CS2)O[C@@H]1CCCNC1 | 0.1 |
| C[C@@H](CC(=O)[C@@]12CC[C@@H]1CS2)O[C@H]1CCCNC1 | 0.0 |